Reaction thermochemistry, calculated (isolated molecules, 298.15 K, ±2 kJ/mol)

{"reaction": "C=NC(=O)CC(O)CO -> C=NC(=O)CC1CO1 + O (water)", "reaction_enthalpy_kj_per_mol": 104.8, "delta_g_kj_per_mol": 60.7}
{"reaction": "CNC(=O)CC=O -> C=NC(=O)CC=O + [H][H] (hydrogen)", "reaction_enthalpy_kj_per_mol": 162.2, "delta_g_kj_per_mol": 127.5}
{"reaction": "C=NC=O + CCCC (butane) -> C=NC(=O)CCC + C (methane)", "reaction_enthalpy_kj_per_mol": -51.6, "delta_g_kj_per_mol": -44.4}
{"reaction": "C=NC(=O)CCC(N)=O -> C=NC(=O)CCC#N + O (water)", "reaction_enthalpy_kj_per_mol": 85.3, "delta_g_kj_per_mol": 37.1}
{"reaction": "CNC(=O)CCCl -> C=NC(=O)CCCl + [H][H] (hydrogen)", "reaction_enthalpy_kj_per_mol": 156.5, "delta_g_kj_per_mol": 123.2}
{"reaction": "C=NC(=O)CC + COC (dimethyl ether) -> C=NC(=O)CCOC + C (methane)", "reaction_enthalpy_kj_per_mol": -27.5, "delta_g_kj_per_mol": -20.0}
{"reaction": "CNC(=O)CCl -> C=NC(=O)CCl + [H][H] (hydrogen)", "reaction_enthalpy_kj_per_mol": 167.3, "delta_g_kj_per_mol": 131.9}
{"reaction": "C=NC=O + CCF -> C=NC(=O)CF + C (methane)", "reaction_enthalpy_kj_per_mol": -25.7, "delta_g_kj_per_mol": -19.2}